# Dissociation curves, calculated (isolated molecules, molecules kept rigid in the shapes that they have in contact, zero with the same shapes far apart, ±0.1 kcal/mol)

## CC(=C=O)C=O and Oc1ccccc1, O···H

| distance (Å) | interaction energy (kcal/mol) |
| --- | --- |
| 1.47 | -2.9 |
| 1.67 | -7.7 |
| 1.87 | -8.7 |
| 2.07 | -8.2 |
| 2.27 | -7.1 |
| 2.57 | -5.4 |
| 2.87 | -4.0 |
| 3.37 | -2.5 |
| 3.87 | -1.6 |
| 4.87 | -0.7 |
| 5.87 | -0.4 |
| 7.87 | -0.2 |

## COC[C@@H]1C=N1 and CC(N)=O, O···H

| distance (Å) | interaction energy (kcal/mol) |
| --- | --- |
| 1.56 | -4.1 |
| 1.76 | -8.3 |
| 1.96 | -9.2 |
| 2.16 | -8.7 |
| 2.36 | -7.8 |
| 2.66 | -6.2 |
| 2.96 | -4.9 |
| 3.46 | -3.2 |
| 3.96 | -2.2 |
| 4.96 | -1.1 |
| 5.96 | -0.6 |
| 7.96 | -0.2 |

## CCC1=CCC1 and c1ccsc1, C···S

| distance (Å) | interaction energy (kcal/mol) |
| --- | --- |
| 3.31 | -1.3 |
| 3.51 | -2.8 |
| 3.71 | -3.1 |
| 3.91 | -2.9 |
| 4.11 | -2.5 |
| 4.41 | -1.9 |
| 4.71 | -1.4 |
| 5.21 | -0.8 |
| 5.71 | -0.5 |
| 6.71 | -0.2 |
| 7.71 | -0.1 |
| 9.71 | 0.0 |

## Clc1ccccc1 and O=C=O, C···C

| distance (Å) | interaction energy (kcal/mol) |
| --- | --- |
| 2.84 | -0.9 |
| 3.04 | -2.2 |
| 3.24 | -2.5 |
| 3.44 | -2.3 |
| 3.64 | -2.0 |
| 3.94 | -1.5 |
| 4.24 | -1.1 |
| 4.74 | -0.7 |
| 5.24 | -0.4 |
| 6.24 | -0.2 |
| 7.24 | -0.1 |
| 9.24 | 0.0 |

## C/N=C/C#N and C#C, N···C

| distance (Å) | interaction energy (kcal/mol) |
| --- | --- |
| 2.90 | -1.1 |
| 3.10 | -2.7 |
| 3.30 | -3.0 |
| 3.50 | -2.8 |
| 3.70 | -2.5 |
| 4.00 | -1.9 |
| 4.30 | -1.4 |
| 4.80 | -0.8 |
| 5.30 | -0.5 |
| 6.30 | -0.2 |
| 7.30 | -0.1 |
| 9.30 | 0.0 |

## N[C@@H](F)C(=O)O and FC(F)F, O···C

| distance (Å) | interaction energy (kcal/mol) |
| --- | --- |
| 2.57 | -1.8 |
| 2.77 | -4.3 |
| 2.97 | -4.8 |
| 3.17 | -4.5 |
| 3.37 | -3.9 |
| 3.67 | -3.0 |
| 3.97 | -2.2 |
| 4.47 | -1.4 |
| 4.97 | -0.9 |
| 5.97 | -0.4 |
| 6.97 | -0.2 |
| 8.97 | -0.1 |